Calculated forces (hartree/bohr, ±0.00018) and positions (bohr), distorted molecules. Atoms in the order of the SMILES, hydrogens last

N#C/C=C\C(F)(F)F

Energy above the relaxed shape: 0.0267 hartree

atom Fx Fy Fz x y z
N1 0.0007 0.0006 -0.0001 -1.532 -5.288 0.299
C2 -0.0012 -0.0011 -0.0003 -0.224 -3.583 -0.116
C3 0.0021 0.0010 -0.0008 1.539 -1.619 -0.694
C4 -0.0003 -0.0098 -0.0112 1.162 0.857 -0.407
C5 -0.0242 -0.0883 -0.1316 -1.181 2.098 0.579
F6 -0.0144 -0.0167 -0.0063 -3.000 0.477 1.166
F7 0.0456 0.1106 0.1714 -0.706 3.282 2.400
F8 -0.0091 0.0044 -0.0218 -2.096 3.706 -1.140
H9 0.0005 -0.0006 0.0006 3.331 -2.263 -1.429
H10 0.0003 0.0000 0.0000 2.640 2.171 -0.908

C#CC/C=N\C[C@@H]1CO1

Energy above the relaxed shape: 0.0176 hartree

atom Fx Fy Fz x y z
C1 0.0013 0.0008 0.0012 4.299 1.283 6.186
C2 -0.0016 -0.0012 -0.0004 2.951 0.431 4.564
C3 0.0004 0.0007 0.0074 1.379 -0.567 2.530
C4 0.0579 0.0448 0.1472 2.372 0.196 -0.052
N5 -0.0839 -0.0636 -0.1718 1.589 -0.413 -2.023
C6 0.0139 0.0125 0.0122 -0.683 -2.098 -2.286
C7 0.0035 0.0007 0.0007 -3.096 -0.594 -2.490
C8 0.0001 0.0004 -0.0001 -3.146 2.051 -3.268
O9 -0.0005 -0.0001 0.0000 -3.462 1.356 -0.663
H10 -0.0003 -0.0001 -0.0003 5.476 2.026 7.631
H11 0.0003 0.0001 0.0001 1.300 -2.623 2.670
H12 0.0003 0.0002 0.0000 -0.555 0.125 2.718
H13 0.0036 0.0026 0.0056 3.994 1.458 -0.049
H14 0.0057 0.0034 -0.0003 -0.533 -3.278 -3.968
H15 -0.0012 -0.0009 -0.0012 -0.842 -3.357 -0.653
H16 0.0002 -0.0003 -0.0002 -4.768 -1.730 -2.829
H17 0.0000 0.0001 -0.0002 -1.378 2.984 -3.686
H18 0.0002 0.0000 0.0001 -4.827 2.803 -4.155